Isomers, calculated (gas phase, 298.15 K)

**C6H6F2S (±1.7 kJ/mol)**

{"isomer": "C#CCCC(=S)C(F)F", "relative_enthalpy_kj_per_mol": 15.5}
{"isomer": "C#CCC(=S)CC(F)F", "relative_enthalpy_kj_per_mol": 0.0}

**C6H9BrOS (±1.7 kJ/mol)**

{"isomer": "CSC/C=C/C(=O)CBr", "relative_enthalpy_kj_per_mol": 87.0}
{"isomer": "O=C1CC[C@@H](S)C[C@@H]1Br", "relative_enthalpy_kj_per_mol": 0.0}
{"isomer": "C=C(CO/C=C\\Br)SC", "relative_enthalpy_kj_per_mol": 191.9}
{"isomer": "S=C(CC1CC1)OCBr", "relative_enthalpy_kj_per_mol": 152.2}
{"isomer": "CSCC(=O)/C=C/CBr", "relative_enthalpy_kj_per_mol": 82.4}

**C9H14 (±0.8 kJ/mol)**

{"isomer": "C=CC[C@H]1[C@H]2CCC[C@@H]12", "relative_enthalpy_kj_per_mol": 15.7}
{"isomer": "C=CC[C@@H]1[C@H]2CCC[C@@H]12", "relative_enthalpy_kj_per_mol": 0.0}

**C11H5F3N2O2 (±3 kJ/mol)**

{"isomer": "FC(F)(F)Oc1nc(C#Cc2ccccc2)no1", "relative_enthalpy_kj_per_mol": 31.6}
{"isomer": "FC(F)(F)Oc1cccc(C#Cc2nnco2)c1", "relative_enthalpy_kj_per_mol": 0.0}

**C3H5F3O2Si (±1.7 kJ/mol)**

{"isomer": "O=C(O)[SiH2]CC(F)(F)F", "relative_enthalpy_kj_per_mol": 0.0}
{"isomer": "O=C[SiH2]OCC(F)(F)F", "relative_enthalpy_kj_per_mol": 44.8}

**C16H20 (±3 kJ/mol)**

{"isomer": "C[C@@H](c1ccc2ccccc2c1)C(C)(C)C", "relative_enthalpy_kj_per_mol": 0.0}
{"isomer": "CC(C)(C#Cc1ccccc1)C1CCCC1", "relative_enthalpy_kj_per_mol": 181.6}
{"isomer": "C(=C\\C1CCCCC1)/c1cccc2c1CC2", "relative_enthalpy_kj_per_mol": 163.3}
{"isomer": "C(=C/[C@@H]1CCC[C@@H]2CC[C@@H]21)/c1ccccc1", "relative_enthalpy_kj_per_mol": 159.9}

**C8H13FO2 (±0.9 kJ/mol)**

{"isomer": "C=C[C@@H](CCO)O/C=C/CF", "relative_enthalpy_kj_per_mol": 0.0}
{"isomer": "C=C[C@@H](CCO)O/C=C\\CF", "relative_enthalpy_kj_per_mol": 2.1}

**C5H7F2NO3 (±0.9 kJ/mol)**

{"isomer": "O=C(O)[C@@H]1CN[C@@H](C(F)F)O1", "relative_enthalpy_kj_per_mol": 0.0}
{"isomer": "O=C(O)[C@@H]1CN[C@H](C(F)F)O1", "relative_enthalpy_kj_per_mol": 1.3}